Calculated bond dissociation enthalpies (gas phase, 298.15 K, ±0.02 eV)

ClCC=NCC1CC1

{"bond": "C-Cl", "radicals_formed": "[Cl] (chlorine atom) + [CH2]C=NCC1CC1", "bond_dissociation_enthalpy_ev": 3.138}
{"bond": "C-N", "radicals_formed": "[N]=CCCl + [CH2]C1CC1", "bond_dissociation_enthalpy_ev": 3.222}
{"bond": "C-H", "radicals_formed": "ClCC=N[CH]C1CC1 + [H] (hydrogen atom)", "bond_dissociation_enthalpy_ev": 3.582}
{"bond": "C-C", "radicals_formed": "[CH2]N=CCCl + [CH]1CC1", "bond_dissociation_enthalpy_ev": 3.771}
{"bond": "C-H", "radicals_formed": "Cl[CH]C=NCC1CC1 + [H] (hydrogen atom)", "bond_dissociation_enthalpy_ev": 3.779}
{"bond": "C-C", "radicals_formed": "[CH2]Cl + [CH]=NCC1CC1", "bond_dissociation_enthalpy_ev": 3.795}
{"bond": "C-H", "radicals_formed": "ClC[C]=NCC1CC1 + [H] (hydrogen atom)", "bond_dissociation_enthalpy_ev": 4.289}
{"bond": "C-H", "radicals_formed": "ClCC=NC[C]1CC1 + [H] (hydrogen atom)", "bond_dissociation_enthalpy_ev": 4.654}
{"bond": "C-H", "radicals_formed": "ClCC=NCC1[CH]C1 + [H] (hydrogen atom)", "bond_dissociation_enthalpy_ev": 4.723}

ClCN=CCC1CC1

{"bond": "C-Cl", "radicals_formed": "[Cl] (chlorine atom) + [CH2]N=CCC1CC1", "bond_dissociation_enthalpy_ev": 3.119}
{"bond": "C-N", "radicals_formed": "[CH2]Cl + [N]=CCC1CC1", "bond_dissociation_enthalpy_ev": 3.141}
{"bond": "C-H", "radicals_formed": "ClCN=C[CH]C1CC1 + [H] (hydrogen atom)", "bond_dissociation_enthalpy_ev": 3.656}
{"bond": "C-C", "radicals_formed": "[CH2]C=NCCl + [CH]1CC1", "bond_dissociation_enthalpy_ev": 3.676}
{"bond": "C-H", "radicals_formed": "Cl[CH]N=CCC1CC1 + [H] (hydrogen atom)", "bond_dissociation_enthalpy_ev": 3.700}
{"bond": "C-C", "radicals_formed": "[CH]=NCCl + [CH2]C1CC1", "bond_dissociation_enthalpy_ev": 3.855}
{"bond": "C-H", "radicals_formed": "ClCN=[C]CC1CC1 + [H] (hydrogen atom)", "bond_dissociation_enthalpy_ev": 4.246}
{"bond": "C-H", "radicals_formed": "ClCN=CC[C]1CC1 + [H] (hydrogen atom)", "bond_dissociation_enthalpy_ev": 4.623}
{"bond": "C-H", "radicals_formed": "ClCN=CCC1[CH]C1 + [H] (hydrogen atom)", "bond_dissociation_enthalpy_ev": 4.720}